Computed geometry and vibrations of C#CN1CC[C@@H](S)C1, C6H9NS (isolated molecules, Å, at the energy minimum):

17
C#CN1CC[C@@H](S)C1
H 1.1915 -0.7534 -1.4440
C -0.9270 0.4197 0.6245
N -0.1912 -0.7507 0.1441
H -0.3820 -3.8522 1.9772
C -0.4456 1.5005 -0.3317
H -0.6323 2.5010 0.0515
H 1.9320 -0.7290 0.1605
C 1.1038 -0.3477 -0.4366
H 1.5122 1.6233 -1.3110
H -1.9982 0.2422 0.5756
C -0.3128 -2.9280 1.4628
C -0.2573 -1.8915 0.8446
S -1.3087 1.4351 -1.9310
H -0.6497 0.6755 1.6541
H 1.5480 1.5678 0.4565
H -1.2311 0.1048 -2.0638
C 1.0484 1.1825 -0.4334

Harmonic vibrations (cm^-1): 54, 121, 153, 176, 249, 327, 355, 404, 506, 542, 551, 641, 665, 691, 812, 866, 917, 930, 974, 1016, 1077, 1102, 1176, 1185, 1209, 1233, 1272, 1280, 1315, 1331, 1364, 1387, 1492, 1519, 1537, 2190, 2694, 2992, 3049, 3056, 3091, 3112, 3120, 3137, 3475
Zero-point energy: 360.9 kJ/mol
Entropy at 298.15 K (vibrations below 60 cm^-1 counted as 60): 380.8 J/(mol K)
Rotational constants (GHz): 3.601, 1.079, 0.978